## Proton affinities of N#CCOC(=O)C(N)N, computed (isolated molecules, 298.15 K, ±0.5 kcal/mol)

ion formed,atom,proton affinity (kcal/mol)
N#CCOC(=O)C(N)[NH3+],N,213.2
[NH+]#CCOC(=O)C(N)N,N,186.5